## Stick-man cut from silicon, H64Si52, heated, 1.5 ps at each temperature, calculated

| temperature (K) | bonds left from before heating | pieces | outcome |
| --- | --- | --- | --- |
| 300 | 100% | 1 | holds its shape |
| 700 | 100% | 1 | holds its shape |
| 1100 | 100% | 1 | holds its shape |
| 1600 | 100% | 1 | holds its shape |
| 2200 | 100% | 1 | holds its shape |